**Bonds broken and formed, computed (gas phase, 298.15 K, bond dissociation enthalpies in kcal/mol, machine-learned potential, ±0.5 kcal/mol)**

C1CC(C2=NOCC2)C1 + hydrogen, [H][H] → C1=NOCC1 + cyclobutane, C1CCC1; broken C-C in C1CC(C2=NOCC2)C1 106.9, H-H in hydrogen, [H][H] 104.1; formed C-H in C1=NOCC1 113.1, C-H in cyclobutane, C1CCC1 99.8; ΔH 211.0 - 212.9 = -1.9 kcal/mol